# Proton affinities (calculated, isolated molecules, 298.15 K, machine-learned potential, ±0.02 eV)

## NC(=O)N1CCC(C2CC2)CC1

ion formed,atom,proton affinity (eV)
NC(=[OH+])N1CCC(C2CC2)CC1,O,9.600

## CC(C)(N)CCN

ion formed,atom,proton affinity (eV)
CC(C)([NH3+])CCN,N,10.292
CC(C)(N)CC[NH3+],N,10.223